**Computed conformers (gas phase, atoms numbered as in the SMILES, hydrogens last, ±0.4 kJ/mol)**

C=C[C@@]1([C@@H](C(=O)S(C)(=O)=O)n2nnnc2F)C[C@@]2(/C=N/O)C[C@H]21:

| conformer | shape | ΔE (kJ/mol) |
| --- | --- | --- |
| 1 | C1-C2-C3-C4 107°; C2-C3-C4-C5 62°; C3-C4-C5-O6 10°; C4-C5-S7-C8 -130°; C3-C4-N11-N12 -93° | 0.0 |
| 2 | C1-C2-C3-C4 -112°; C2-C3-C4-C5 67°; C3-C4-C5-O6 14°; C4-C5-S7-C8 -132°; C3-C4-N11-N12 -93° | 2.7 |
| 3 | C1-C2-C3-C4 106°; C2-C3-C4-C5 63°; C3-C4-C5-O6 10°; C4-C5-S7-C8 -131°; C3-C4-N11-N12 -91° | 3.7 |
| 4 | C1-C2-C3-C4 120°; C2-C3-C4-C5 -163°; C3-C4-C5-O6 83°; C4-C5-S7-C8 173°; C3-C4-N11-N12 126° | 13.1 |

C=C[C@@]1([C@@H](C(=O)S(C)(=O)=O)n2nnnc2F)C[C@]2(/C=N/O)C[C@@H]21:

| conformer | shape | ΔE (kJ/mol) |
| --- | --- | --- |
| 1 | C1-C2-C3-C4 -106°; C2-C3-C4-C5 -69°; C3-C4-C5-O6 7°; C4-C5-S7-C8 -130°; C3-C4-N11-N12 -95° | 0.0 |
| 2 | C1-C2-C3-C4 120°; C2-C3-C4-C5 -45°; C3-C4-C5-O6 111°; C4-C5-S7-C8 -164°; C3-C4-N11-N12 -34° | 4.3 |
| 3 | C1-C2-C3-C4 131°; C2-C3-C4-C5 -174°; C3-C4-C5-O6 97°; C4-C5-S7-C8 -145°; C3-C4-N11-N12 124° | 5.8 |
| 4 | C1-C2-C3-C4 142°; C2-C3-C4-C5 -43°; C3-C4-C5-O6 -63°; C4-C5-S7-C8 -170°; C3-C4-N11-N12 141° | 17.1 |
| 5 | C1-C2-C3-C4 139°; C2-C3-C4-C5 180°; C3-C4-C5-O6 -75°; C4-C5-S7-C8 -171°; C3-C4-N11-N12 141° | 20.7 |

C=C[C@@]1(C(C)(C)C)CCCC[C@@H]1C(=O)OC:

| conformer | shape | ΔE (kJ/mol) |
| --- | --- | --- |
| 1 | C1-C2-C3-C4 -97°; C2-C3-C4-C5 67°; C11-C12-C13-O14 -66°; C12-C13-O15-C16 -178°; C2 on C3 axial; C4 on C3 equatorial; C13 on C12 axial | 0.0 |
| 2 | C1-C2-C3-C4 94°; C2-C3-C4-C5 165°; C11-C12-C13-O14 117°; C12-C13-O15-C16 179°; C2 on C3 axial; C4 on C3 equatorial; C13 on C12 axial | 2.1 |
| 3 | C1-C2-C3-C4 -98°; C2-C3-C4-C5 -62°; C11-C12-C13-O14 113°; C12-C13-O15-C16 179°; C2 on C3 axial; C4 on C3 equatorial; C13 on C12 axial | 5.2 |
| 4 | C1-C2-C3-C4 -107°; C2-C3-C4-C5 72°; C11-C12-C13-O14 -27°; C12-C13-O15-C16 180° | 17.9 |

C=C[C@@]1(C(C)(C)C)CCc2ccccc21:

| conformer | shape | ΔE (kJ/mol) |
| --- | --- | --- |
| 1 | C1-C2-C3-C4 128°; C2-C3-C4-C5 -46° | 0.0 |
| 2 | C1-C2-C3-C4 6°; C2-C3-C4-C5 -65° | 13.5 |
| 3 | C1-C2-C3-C4 -16°; C2-C3-C4-C5 -169° | 23.8 |

C=C[C@@]1(C(C)(C)C)S[C@@H](S(C)(=O)=O)[C@@H](N(C)C)[C@]1(F)B(O)O:

| conformer | shape | ΔE (kJ/mol) |
| --- | --- | --- |
| 1 | C1-C2-C3-C4 -110°; C2-C3-C4-C5 -172°; S8-C9-S10-C11 -43°; C9-C14-N15-C16 148°; C14-C18-B20-O21 140° | 0.0 |
| 2 | C1-C2-C3-C4 101°; C2-C3-C4-C5 173°; S8-C9-S10-C11 74°; C9-C14-N15-C16 -79°; C14-C18-B20-O21 146° | 15.1 |
| 3 | C1-C2-C3-C4 102°; C2-C3-C4-C5 55°; S8-C9-S10-C11 74°; C9-C14-N15-C16 153°; C14-C18-B20-O21 145° | 18.6 |
| 4 | C1-C2-C3-C4 -102°; C2-C3-C4-C5 67°; S8-C9-S10-C11 -43°; C9-C14-N15-C16 -85°; C14-C18-B20-O21 148° | 24.8 |
| 5 | C1-C2-C3-C4 85°; C2-C3-C4-C5 53°; S8-C9-S10-C11 -64°; C9-C14-N15-C16 -155°; C14-C18-B20-O21 -45° | 29.8 |

C=C[C@@]1(C(C)(C)C)S[C@@H](S(C)(=O)=O)[C@H](N(C)C)[C@@]1(F)B(O)O:

| conformer | shape | ΔE (kJ/mol) |
| --- | --- | --- |
| 1 | C1-C2-C3-C4 -113°; C2-C3-C4-C5 64°; S8-C9-S10-C11 -48°; C9-C14-N15-C16 -32°; C14-C18-B20-O21 -118° | 0.0 |
| 2 | C1-C2-C3-C4 -114°; C2-C3-C4-C5 -54°; S8-C9-S10-C11 -162°; C9-C14-N15-C16 -73°; C14-C18-B20-O21 63° | 10.0 |
| 3 | C1-C2-C3-C4 -129°; C2-C3-C4-C5 167°; S8-C9-S10-C11 -47°; C9-C14-N15-C16 95°; C14-C18-B20-O21 61° | 23.7 |
| 4 | C1-C2-C3-C4 20°; C2-C3-C4-C5 169°; S8-C9-S10-C11 -165°; C9-C14-N15-C16 -75°; C14-C18-B20-O21 72° | 34.1 |
| 5 | C1-C2-C3-C4 76°; C2-C3-C4-C5 -63°; S8-C9-S10-C11 -50°; C9-C14-N15-C16 101°; C14-C18-B20-O21 -132° | 46.9 |